# Enthalpies of isomers, calculated (gas phase, 298.15 K)

## C9H18O (±0.8 kJ/mol)

isomer: relative enthalpy (kJ/mol)
CC(C)(C)[C@@H]1CC[C@H]1CO: 0.0
CC(C)(C)[C@@H]1CC[C@@H]1CO: 13.1

## C6H9F2NO (±1.9 kJ/mol)

CC(=O)CC(=N)CC(F)F: 0.0
CC(=O)C[C@@H]1N[C@H]1C(F)F: 76.0

## C11H15NO3 (±1 kJ/mol)

CO/C(CCC(C)=O)=N/Cc1ccco1: 0.0
CO/C(CCC(C)=O)=N\Cc1ccco1: 9.0

## C13H13NO3 (±1.1 kJ/mol)

C=C[C@@H]1C(=O)NC(=O)[C@H]1c1ccc(OC)cc1: 0.0
C=C[C@@H]1C(=O)NC(=O)[C@@H]1c1ccc(OC)cc1: 6.4